# Bond dissociation enthalpy by substituent (calculated, gas phase, 298.15 K, machine-learned potential, ±0.5 kcal/mol)

| substituent | molecule | product | bond dissociation enthalpy (kcal/mol) |
| --- | --- | --- | --- |
| 2-thienyl | C=CC(OC(C)=N)c1cccs1 | C=C[C](OC(C)=N)c1cccs1 + [H] | 76.6 |
| silyl | C=CC([SiH3])OC(C)=N | C=C[C]([SiH3])OC(C)=N + [H] | 78.1 |
| acetyl | C=CC(OC(C)=N)C(C)=O | C=C[C](OC(C)=N)C(C)=O + [H] | 80.8 |
| 4-methylphenyl | C=CC(OC(C)=N)c1ccc(C)cc1 | C=C[C](OC(C)=N)c1ccc(C)cc1 + [H] | 82.2 |
| dimethylamino | C=CC(OC(C)=N)N(C)C | C=C[C](OC(C)=N)N(C)C + [H] | 82.8 |
| H | C=CCOC(C)=N | C=C[CH]OC(C)=N + [H] | 83.0 |
| amino | C=CC(N)OC(C)=N | C=C[C](N)OC(C)=N + [H] | 83.8 |
| 2-hydroxyethyl | C=CC(CCO)OC(C)=N | C=C[C](CCO)OC(C)=N + [H] | 84.3 |
| hydroxy | C=CC(O)OC(C)=N | C=C[C](O)OC(C)=N + [H] | 84.3 |
| isopropyl | C=CC(OC(C)=N)C(C)C | C=C[C](OC(C)=N)C(C)C + [H] | 84.7 |
| aminomethyl | C=CC(CN)OC(C)=N | C=C[C](CN)OC(C)=N + [H] | 85.3 |
| phenoxy | C=CC(OC(C)=N)Oc1ccccc1 | C=C[C](OC(C)=N)Oc1ccccc1 + [H] | 87.5 |

| substituent | molecule | product | bond dissociation enthalpy (kcal/mol) |
| --- | --- | --- | --- |
| amino | C=Cc1cc(N)n[nH]1 | C=CC1=CC(N)=N[N]1 + [H] | 89.9 |
| acetamido | C=Cc1cc(NC(C)=O)n[nH]1 | C=CC1=CC(NC(C)=O)=N[N]1 + [H] | 93.8 |
| mercapto | C=Cc1cc(S)n[nH]1 | C=CC1=CC(S)=N[N]1 + [H] | 94.2 |
| cyclopropyl | C=Cc1cc(C2CC2)n[nH]1 | C=CC1=CC(C2CC2)=N[N]1 + [H] | 96.3 |
| ethynyl | C#Cc1cc(C=C)[nH]n1 | C#CC1=N[N]C(C=C)=C1 + [H] | 97.9 |
| ethyl | C=Cc1cc(CC)n[nH]1 | C=CC1=CC(CC)=N[N]1 + [H] | 98.4 |
| bromo | C=Cc1cc(Br)n[nH]1 | C=CC1=CC(Br)=N[N]1 + [H] | 98.7 |
| benzyl | C=Cc1cc(Cc2ccccc2)n[nH]1 | C=CC1=CC(Cc2ccccc2)=N[N]1 + [H] | 98.8 |
| hydroxymethyl | C=Cc1cc(CO)n[nH]1 | C=CC1=CC(CO)=N[N]1 + [H] | 99.5 |
| methylsulfonyl | C=Cc1cc(S(C)(=O)=O)n[nH]1 | C=CC1=CC(S(C)(=O)=O)=N[N]1 + [H] | 101.5 |
| methoxycarbonyl | C=Cc1cc(C(=O)OC)n[nH]1 | C=CC1=CC(C(=O)OC)=N[N]1 + [H] | 101.6 |
| carboxy | C=Cc1cc(C(=O)O)n[nH]1 | C=CC1=CC(C(=O)O)=N[N]1 + [H] | 101.6 |